**Bond lengths and angles of S[C@@H]1CCCCO1 (computed, isolated molecules, atoms numbered as in the SMILES, hydrogens last)**

| bond | length (Å) |
| --- | --- |
| S1-C2 | 1.839 |
| C2-C3 | 1.524 |
| C3-C4 | 1.525 |
| C4-C5 | 1.524 |
| C5-C6 | 1.517 |
| C6-O7 | 1.426 |
| O7-C2 | 1.404 |

| angle | value (degrees) |
| --- | --- |
| S1-C2-C3 | 108.7 |
| S1-C2-O7 | 113.2 |
| C3-C2-O7 | 112.2 |
| C2-C3-C4 | 111.2 |
| C3-C4-C5 | 109.2 |
| C4-C5-C6 | 109.8 |
| C5-C6-O7 | 111.8 |
| C6-O7-C2 | 114.3 |